Calculated positions (Å), relaxed molecules. Atoms in no particular order

atom x y z
C1 1.918 1.578 -1.533
O2 0.118 0.039 -1.823
C3 -1.889 -0.041 0.845
H4 -1.950 -0.095 -0.231
H5 0.874 1.468 -3.124
H6 -2.358 -1.358 2.577
O7 1.623 2.002 -2.833
H8 2.950 1.229 -1.462
H9 -2.384 0.805 1.297
C10 0.475 -1.063 0.622
H11 1.797 2.396 -0.818
O12 1.305 0.001 0.100
H13 -1.935 -2.251 1.049
H14 1.160 -1.685 1.193
H15 -0.282 0.006 2.368
H16 0.068 -1.634 -0.210
C17 1.003 0.455 -1.114
C18 -0.616 -0.519 1.484
C19 -1.875 -1.332 1.613

Bonds of each atom but hydrogen, with their lengths:
C1: O7 1.399, H8 1.092, H11 1.093, C17 1.508
O2: C17 1.208
C3: H4 1.079, H9 1.079, C18 1.502, C19 1.502
O7: C1 1.399, H5 0.965
C10: O12 1.447, H14 1.087, H16 1.088, C18 1.493
O12: C10 1.447, C17 1.331
C17: C1 1.508, O2 1.208, O12 1.331
C18: C3 1.502, C10 1.493, H15 1.081, C19 1.504
C19: C3 1.502, H6 1.079, H13 1.080, C18 1.504

Double bond: O2=C17

SMILES: O=C(CO)OCC1CC1

Atoms in the order of the SMILES: O2, C17, C1, O7, O12, C10, C18, C19, C3

---

atom x y z
C1 0.659 -1.493 -0.641
C2 1.323 0.534 0.476
N3 -2.517 -2.558 -1.668
C4 -1.002 0.171 -0.075
C5 -0.367 2.272 1.074
H6 -1.439 2.528 1.029
H7 2.677 -1.029 -0.091
O8 0.432 3.025 1.580
C9 1.650 -0.692 -0.084
H10 2.075 1.173 0.915
H11 0.905 -2.449 -1.079
C12 -0.668 -1.061 -0.636
H13 -2.031 0.504 -0.072
C14 -1.691 -1.889 -1.208
C15 -0.005 0.964 0.479

Bonds of each atom but hydrogen, with their lengths:
C1: C9 1.391, H11 1.080, C12 1.396
C2: C9 1.387, H10 1.080, C15 1.396
N3: C14 1.158
C4: C12 1.394, H13 1.082, C15 1.389
C5: H6 1.103, O8 1.209, C15 1.482
O8: C5 1.209
C9: C1 1.391, C2 1.387, H7 1.081
C12: C1 1.396, C4 1.394, C14 1.435
C14: N3 1.158, C12 1.435
C15: C2 1.396, C4 1.389, C5 1.482

Double bond: C5=O8
Triple bond: N3#C14
Aromatic bonds: C1:C9, C1:C12, C2:C9, C2:C15, C4:C12, C4:C15

SMILES: N#Cc1cccc(C=O)c1

Atoms in the order of the SMILES: N3, C14, C12, C1, C9, C2, C15, C5, O8, C4